Calculated deprotonation enthalpies (isolated molecules, 298.15 K, ±2 kJ/mol):

**C#CCC1C=CCC1**

ion formed: atom; deprotonation enthalpy (kJ/mol)
- [C-]#CCC1C=CCC1: C; 1587

**C#CCC1CCC=C1C**

- [C-]#CCC1CCC=C1C: C; 1585

**C#CCC1CCC=C1C=C**

- [C-]#CCC1CCC=C1C=C: C; 1586

**C#CCC1CCC=C1Oc1ccccc1**

- [C-]#CCC1CCC=C1Oc1ccccc1: C; 1562